**Calculated bonds broken and formed (gas phase, 298.15 K, bond dissociation enthalpies in kJ/mol, machine-learned potential, ±1.9 kJ/mol)**

COP(OC)OCO + hydrogen, [H][H] → trimethyl phosphite, COP(OC)OC + water, O
Broken: C-O in COP(OC)OCO 415.8, H-H in hydrogen, [H][H] 435.4
Formed: C-H in trimethyl phosphite, COP(OC)OC 408.5, O-H in water, O 496.4
ΔH = 851.2 - 904.9 = -53.7 kJ/mol